Calculated reaction energies (gas phase, 298.15 K, ±0.6 kcal/mol)

reaction	type	reaction enthalpy (kcal/mol)	Gibbs energy of reaction (kcal/mol)
OCC1CCC(Br)C1 → OCC1C=CCC1 + Br (hydrogen bromide)	reverse of the addition of hydrogen bromide to the C=C bond	16.1	5.5
OCC1CCC(Cl)C1 → OCC1C=CCC1 + Cl (hydrogen chloride)	reverse of the addition of hydrogen chloride to the C=C bond	14.2	3.6
OCC1C=CCC1Cl + Cl (hydrogen chloride) → OCC1C=CCC1 + ClCl (chlorine)	reverse of the chlorination of a saturated carbon	30.2	30.0
OCC1CCC(O)C1 → OCC1C=CCC1 + O (water)	reverse of the addition of water to the C=C bond	10.1	-1.6
OCC1CCCC1([SiH3])Br → OCC1CCC=C1[SiH3] + Br (hydrogen bromide)	reverse of the addition of hydrogen bromide to the C=C bond	13.7	2.7
O=CC1CCC=C1[SiH3] + [H][H] (hydrogen) → OCC1CCC=C1[SiH3]	reverse of the loss of hydrogen from the alcohol	-18.1	-8.8
OCC1CCCC1[SiH3] → OCC1CCC=C1[SiH3] + [H][H] (hydrogen)	reverse of the hydrogenation of the C=C bond	22.7	14.3
OCC1C([SiH3])=CCC1Cl + Cl (hydrogen chloride) → OCC1CCC=C1[SiH3] + ClCl (chlorine)	reverse of the chlorination of a saturated carbon	30.8	30.4
OC(Cl)C1CCC=C1c1ccc(F)cc1 + Cl (hydrogen chloride) → OCC1CCC=C1c1ccc(F)cc1 + ClCl (chlorine)	reverse of the chlorination of a saturated carbon	34.0	32.9
OCC1CCCC1(Br)c1ccc(F)cc1 → OCC1CCC=C1c1ccc(F)cc1 + Br (hydrogen bromide)	reverse of the addition of hydrogen bromide to the C=C bond	11.3	-0.6
OCC1CCCC1(O)c1ccc(F)cc1 → OCC1CCC=C1c1ccc(F)cc1 + O (water)	reverse of the addition of water to the C=C bond	7.2	-4.8
OCC1CC(Cl)C=C1c1ccc(F)cc1 + Cl (hydrogen chloride) → OCC1CCC=C1c1ccc(F)cc1 + ClCl (chlorine)	reverse of the chlorination of a saturated carbon	31.2	30.7